Enthalpies of homolysis of C#CCOC(=O)NCCO, computed (isolated molecules, 298.15 K, ±0.5 kcal/mol)

bond	radicals formed	enthalpy of homolysis (kcal/mol)
C-H	[C]#CCOC(=O)NCCO + [H]	133.6
C-C	[C]#C + [CH2]OC(=O)NCCO	121.2
N-H	C#CCOC(=O)[N]CCO + [H]	108.0
O-H	C#CCOC(=O)NCC[O] + [H]	105.7
C-N	C#CCO[C]=O + [NH]CCO	102.0
C-O	C#CC[O] + O=[C]NCCO	99.7
C-N	C#CCOC([NH])=O + [CH2]CO	98.5
C-O	C#CCOC(=O)NC[CH2] + [OH]	96.2
C-H	C#CCOC(=O)N[CH]CO + [H]	94.5
C-H	C#CCOC(=O)NC[CH]O + [H]	93.0
C-H	C#C[CH]OC(=O)NCCO + [H]	87.2
C-C	C#CCOC(=O)N[CH2] + [CH2]O	82.3
C-O	C#C[CH2] + [O]C(=O)NCCO	74.7